# Proton affinities, computed (gas phase, 298.15 K, from a machine-learned potential, ±2 kJ/mol)

## COC(=O)c1ccc(C(=O)OC)s1

| ion formed | atom | proton affinity (kJ/mol) |
| --- | --- | --- |
| COC(=O)c1ccc(C(=[OH+])OC)s1 | O | 838 |

## COC(=O)c1ccc(C(C)C)s1

| ion formed | atom | proton affinity (kJ/mol) |
| --- | --- | --- |
| COC(=[OH+])c1ccc(C(C)C)s1 | O | 867 |

## COC(=O)c1ccc(C(F)(F)F)s1

| ion formed | atom | proton affinity (kJ/mol) |
| --- | --- | --- |
| COC(=[OH+])c1ccc(C(F)(F)F)s1 | O | 816 |
| C[OH+]C(=O)c1ccc(C(F)(F)F)s1 | O | 722 |